Proton affinities, calculated (isolated molecules, 298.15 K, ±2 kJ/mol)

CC(C)(C)Oc1[nH]c(C=O)c2nnc(CN)nc12:

ion formed: atom; proton affinity (kJ/mol)
CC(C)(C)Oc1[nH]c(C=O)c2n[nH+]c(CN)nc12: N; 965
CC(C)(C)Oc1[nH]c(C=O)c2nnc(C[NH3+])nc12: N; 939
CC(C)(C)Oc1[nH]c(C=O)c2nnc(CN)[nH+]c12: N; 938
CC(C)(C)Oc1[nH]c(C=[OH+])c2nnc(CN)nc12: O; 937
CC(C)(C)Oc1[nH]c(C=O)c2[nH+]nc(CN)nc12: N; 928
CC(C)(C)[OH+]c1[nH]c(C=O)c2nnc(CN)nc12: O; 774

COC(C[N+](=O)[O-])=NCCC(C)=O:

COC(C[N+](=O)[O-])=[NH+]CCC(C)=O: N; 935

C=CCC=NOC(C)=O:

C=CCC=[NH+]OC(C)=O: N; 893
C=CCC=NOC(C)=[OH+]: O; 870
C=CCC=N[OH+]C(C)=O: O; 776

N#CC1CCCC(C2CC2)N1:

N#CC1CCCC(C2CC2)[NH2+]1: N; 910
[NH+]#CC1CCCC(C2CC2)N1: N; 812

O=S(=O)(c1nnc[nH]1)c1nnco1:

O=S(=O)(c1n[nH+]c[nH]1)c1nnco1: N; 879
O=S(=O)(c1[nH]cn[nH+]1)c1nnco1: N; 873
O=S(=O)(c1nnc[nH]1)c1[nH+]nco1: N; 846
O=S(=O)(c1nnc[nH]1)c1n[nH+]co1: N; 827
O=S(=[OH+])(c1nnc[nH]1)c1nnco1: O; 749

CN(C)N1CCN(CO)CC1:

CN(C)[NH+]1CCN(CO)CC1: N; 967
C[NH+](C)N1CCN(CO)CC1: N; 958
CN(C)N1CC[NH+](CO)CC1: N; 953

O=S(=O)(Nc1cnsc1)c1ccnnn1:

O=S(=O)(Nc1c[nH+]sc1)c1ccnnn1: N; 875
O=S(=O)(Nc1cnsc1)c1ccn[nH+]n1: N; 846
O=S(=O)(Nc1cnsc1)c1ccnn[nH+]1: N; 843
O=S(=O)(Nc1cnsc1)c1cc[nH+]nn1: N; 836
O=S(=[OH+])(Nc1cnsc1)c1ccnnn1: O; 768

OCCC=NCc1ccccc1:

OCCC=[NH+]Cc1ccccc1: N; 949

Cc1cc(N)cc(S)c1:

Cc1cc([NH3+])cc(S)c1: N; 883
Cc1cc(N)cc([SH2+])c1: S; 815

OC1CCN(Cc2ccccc2)CC1:

OC1CC[NH+](Cc2ccccc2)CC1: N; 980

C=C(C)C(O)C(=O)CCC(=O)O:

C=C(C)C(O)C(=[OH+])CCC(=O)O: O; 866
C=C(C)C([OH2+])C(=O)CCC(=O)O: O; 831